**Computed weakest bonds of unstable molecules (gas phase, 298.15 K, from a machine-learned potential, ±2 kJ/mol)**

molecule          weakest bond  bond dissociation enthalpy (kJ/mol)
COCC(=O)OOC(C)=O  O-O           148